Electron affinities of radicals (computed, isolated molecules, 298.15 K, ±0.5 kcal/mol):

radical	anion	electron affinity (kcal/mol)
N#C[CH]C(O)(O)c1ccc([N+](=O)[O-])cc1	N#C[CH-]C(O)(O)c1ccc([N+](=O)[O-])cc1	62.3
N#CCC([O])(O)c1ccc([N+](=O)[O-])cc1	N#CCC([O-])(O)c1ccc([N+](=O)[O-])cc1	88.0
O=C(O)C(=O)[CH]C(F)F	O=C(O)C(=O)[CH-]C(F)F	82.7
[CH2]C(=O)c1ccc(C2CC2)cn1	[CH2-]C(=O)c1ccc(C2CC2)cn1	45.3
CC(=O)NC(Br)C[CH]C=O	CC(=O)NC(Br)C[CH-]C=O	66.8
[C]#Cc1ccc(O)cc1	[C-]#Cc1ccc(O)cc1	70.1
C#Cc1ccc([O])cc1	C#Cc1ccc([O-])cc1	59.1
C[C](C=O)CCS	C[C-](C=O)CCS	44.6
CC(C=O)CC[S]	CC(C=O)CC[S-]	55.0
[O]P(=O)(O)CC1CC1	O=P([O-])(O)CC1CC1	96.7
O=S(=O)([CH]F)NCS	O=S(=O)([CH-]F)NCS	52.5
O=S(=O)(CF)[N]CS	O=S(=O)(CF)[N-]CS	81.7
O=S(=O)(CF)NC[S]	O=S(=O)(CF)NC[S-]	70.0
c1nc2c(o1)[N]CCC2	c1nc2c(o1)[N-]CCC2	31.9